# Reaction energies, calculated (gas phase, 298.15 K, machine-learned potential, ±0.04 eV)

reaction: type, ΔH (eV), Gibbs energy of reaction (eV)
- Cc1cccc(NC(=O)CC(C)(C)C)c1 + water (O) ⇌ CC(C)(C)CC(=O)O + Cc1cccc(N)c1: hydrolysis of the C(=O)-N bond, 0.098, 0.006
- Cc1cccc(NC(=O)CC(C)(C)C)c1 + chlorine (ClCl) ⇌ CC(C)(C)CC(=O)Nc1cccc(CCl)c1 + hydrogen chloride (Cl): chlorination of a saturated carbon, -1.178, -1.125
- Cc1cccc(NC(=O)CC(C)(C)C)c1 + nitric acid (O[N+](=O)[O-]) ⇌ Cc1cc(NC(=O)CC(C)(C)C)cc([N+](=O)[O-])c1 + water (O): nitration of the aromatic ring with nitric acid, -1.346, -1.278
- Cc1cccc(NC(=O)CC(C)(C)C)c1 + chlorine (ClCl) ⇌ Cc1cccc(NC(=O)CC(C)(C)CCl)c1 + hydrogen chloride (Cl): chlorination of a saturated carbon, -1.260, -1.221